**Dissociation curves of O=[N+]([O-])CO[SiH3] and C, N···C, calculated (isolated molecules, molecules kept rigid in the shapes that they have in contact, zero with the same shapes far apart, ±0.1 kcal/mol)**

distance (Å): energy (kcal/mol)
2.87: -0.5
3.07: -1.7
3.27: -1.9
3.47: -1.8
3.67: -1.5
3.97: -1.1
4.27: -0.8
4.77: -0.4
5.27: -0.2
6.27: -0.1
7.27: 0.0
9.27: 0.0